**Isomers, calculated (isolated molecules, 298.15 K, machine-learned potential, ±0.2 kcal/mol)**

C6H12FNO

isomer: enthalpy above the lowest of these (kcal/mol)
- CN(/C=C/CCO)CF: 0.0
- CN(/C=C\CCO)CF: 3.9

C7H8N2O2

- O/N=C\c1ccccc1NO: 3.5
- O/N=C/c1ccccc1NO: 0.0